# Electron affinities of radicals (computed, gas phase, 298.15 K, from a machine-learned potential, ±2 kJ/mol)

radical,anion,electron affinity (kJ/mol)
C=COCc1ccc([NH])cc1,C=COCc1ccc([NH-])cc1,178
O=C[CH]Oc1nnn[nH]1,O=C[CH-]Oc1nnn[nH]1,227
[O]N=C(C[N+](=O)[O-])c1ccccc1,O=[N+]([O-])CC(=N[O-])c1ccccc1,245
C#CC(O)[S],C#CC(O)[S-],258
NC(=O)C(NS(=O)(=O)[C]1OCCc2conc21)C(=O)n1cnnc1,NC(=O)C(NS(=O)(=O)[C-]1OCCc2conc21)C(=O)n1cnnc1,259
[NH]C(=O)c1csc(O)n1,[NH-]C(=O)c1csc(O)n1,296
NC(=O)c1csc([O])n1,NC(=O)c1csc([O-])n1,296
[C]#CCCC(C)Br,[C-]#CCCC(C)Br,305
[C]#CC(O)S,[C-]#CC(O)S,341
NC(=O)[C](NS(=O)(=O)C1OCCc2conc21)C(=O)n1cnnc1,NC(=O)[C-](NS(=O)(=O)C1OCCc2conc21)C(=O)n1cnnc1,353
O=CCOC1=NN=N[N]1,O=CCOc1nnn[n-]1,387
NC(=O)C([N]S(=O)(=O)C1OCCc2conc21)C(=O)n1cnnc1,NC(=O)C([N-]S(=O)(=O)C1OCCc2conc21)C(=O)n1cnnc1,425
[NH]C(=O)C(NS(=O)(=O)C1OCCc2conc21)C(=O)n1cnnc1,[NH-]C(=O)C(NS(=O)(=O)C1OCCc2conc21)C(=O)n1cnnc1,427